## Conformers of O/N=C(/S)c1cccc(O)c1, computed (isolated molecules, atoms numbered as in the SMILES, hydrogens last, ±0.4 kJ/mol)

| conformer | shape | relative energy (kJ/mol) |
| --- | --- | --- |
| 1 | H12-O1-N2-C3 175°; N2-C3-S4-H13 7°; N2-C3-C5-C6 -136°; C8-C9-O10-H17 179° | 0.0 |
| 2 | H12-O1-N2-C3 -177°; N2-C3-S4-H13 -6°; N2-C3-C5-C6 134°; C8-C9-O10-H17 0° | 1.8 |
| 3 | H12-O1-N2-C3 -177°; N2-C3-S4-H13 -6°; N2-C3-C5-C6 -49°; C8-C9-O10-H17 0° | 1.8 |
| 4 | H12-O1-N2-C3 176°; N2-C3-S4-H13 -155°; N2-C3-C5-C6 -133°; C8-C9-O10-H17 179° | 2.8 |
| 5 | H12-O1-N2-C3 -178°; N2-C3-S4-H13 155°; N2-C3-C5-C6 -51°; C8-C9-O10-H17 1° | 4.4 |